Bond lengths and angles (calculated, isolated molecules, atoms numbered as in the SMILES, hydrogens last):

N#C[C@](O)(c1cccs1)[C@]1(F)NCCCO[C@H]2NSC[C@@]21C(F)F:

bond: length (Å)
N1#C2: 1.157
C2-C3: 1.490
C3-O4: 1.409
C3-C5: 1.513
C5:C6: 1.371
C6:C7: 1.420
C7:C8: 1.365
C8:S9: 1.709
C3-C10: 1.595
C10-F11: 1.386
C10-N12: 1.446
N12-C13: 1.477
C13-C14: 1.526
C14-C15: 1.515
C15-O16: 1.421
O16-C17: 1.395
C17-N18: 1.458
N18-S19: 1.705
S19-C20: 1.823
C20-C21: 1.540
C21-C22: 1.538
C22-F23: 1.366
C22-F24: 1.356
S9:C5: 1.718
C21-C10: 1.550
C21-C17: 1.581

angle: value (degrees)
N1-C2-C3: 177.9
C2-C3-O4: 108.9
C2-C3-C5: 108.0
C2-C3-C10: 104.7
O4-C3-C5: 109.7
O4-C3-C10: 108.9
C5-C3-C10: 116.3
C3-C5-C6: 125.4
C3-C5-S9: 123.1
C6-C5-S9: 111.4
C5-C6-C7: 112.5
C6-C7-C8: 112.2
C7-C8-S9: 112.1
C8-S9-C5: 91.8

N#C[C@](O)(c1cccs1)[C@]1(F)NCCCO[C@@H]2NSC[C@@]21C(F)F:

bond: length (Å)
N1#C2: 1.156
C2-C3: 1.482
C3-O4: 1.412
C3-C5: 1.507
C5:C6: 1.367
C6:C7: 1.419
C7:C8: 1.366
C8:S9: 1.710
C3-C10: 1.576
C10-F11: 1.396
C10-N12: 1.434
N12-C13: 1.473
C13-C14: 1.531
C14-C15: 1.519
C15-O16: 1.430
O16-C17: 1.397
C17-N18: 1.446
N18-S19: 1.713
S19-C20: 1.831
C20-C21: 1.545
C21-C22: 1.538
C22-F23: 1.369
C22-F24: 1.353
S9:C5: 1.722
C21-C10: 1.556
C21-C17: 1.597

angle: value (degrees)
N1-C2-C3: 176.8
C2-C3-O4: 109.9
C2-C3-C5: 108.3
C2-C3-C10: 108.7
O4-C3-C5: 110.5
O4-C3-C10: 108.9
C5-C3-C10: 110.5
C3-C5-C6: 128.2
C3-C5-S9: 120.2
C6-C5-S9: 111.6
C5-C6-C7: 112.5
C6-C7-C8: 112.3
C7-C8-S9: 112.1
C8-S9-C5: 91.6

N#C[C@](O)(c1nnns1)[C@H]1C[C@H](N)NN1:

bond: length (Å)
N1#C2: 1.156
C2-C3: 1.489
C3-O4: 1.398
C3-C5: 1.511
C5:N6: 1.305
N6:N7: 1.361
N7:N8: 1.275
N8:S9: 1.679
C3-C10: 1.538
C10-C11: 1.538
C11-C12: 1.531
C12-N13: 1.454
C12-N14: 1.461
N14-N15: 1.436
S9:C5: 1.693
N15-C10: 1.475

angle: value (degrees)
N1-C2-C3: 177.4
C2-C3-O4: 110.4
C2-C3-C5: 107.6
C2-C3-C10: 108.8
O4-C3-C5: 110.7
O4-C3-C10: 108.6
C5-C3-C10: 110.8
C3-C5-N6: 119.6
C3-C5-S9: 128.3
N6-C5-S9: 112.2
C5-N6-N7: 111.4
N6-N7-N8: 114.9
N7-N8-S9: 111.9
N8-S9-C5: 89.6

N#C[C@](O)(c1nnon1)C(F)(F)F:

bond: length (Å)
N1#C2: 1.154
C2-C3: 1.472
C3-O4: 1.395
C3-C5: 1.507
C5:N6: 1.376
N6:N7: 1.256
N7:O8: 1.389
O8:N9: 1.352
C3-C10: 1.551
C10-F11: 1.320
C10-F12: 1.332
C10-F13: 1.326
N9:C5: 1.295

angle: value (degrees)
N1-C2-C3: 179.3
C2-C3-O4: 108.3
C2-C3-C5: 110.4
C2-C3-C10: 108.5
O4-C3-C5: 110.8
O4-C3-C10: 109.6
C5-C3-C10: 109.2
C3-C5-N6: 120.9
C3-C5-N9: 127.0
N6-C5-N9: 112.2
C5-N6-N7: 107.0
N6-N7-O8: 107.9
N7-O8-N9: 109.0
O8-N9-C5: 103.9